**Conformers, computed (isolated molecules, atoms numbered as in the SMILES, hydrogens last, from a machine-learned potential, ±0.1 kcal/mol)**

NC(=O)[C@H]1C[C@@]2(CCc3ncn[nH]3)SCSC[C@H]12:

conformer,shape,relative energy (kcal/mol)
1,H19-N1-C2-O3 7°; N1-C2-C4-C5 112°; C5-C6-C7-C8 87°; C6-C7-C8-C9 -55°; C7-C8-C9-N10 -82°; C5 on C6 equatorial; C7 on C6 axial; C4 on C18 equatorial,0.00
2,H19-N1-C2-O3 173°; N1-C2-C4-C5 98°; C5-C6-C7-C8 86°; C6-C7-C8-C9 -54°; C7-C8-C9-N10 -81°,0.13
3,H19-N1-C2-O3 175°; N1-C2-C4-C5 110°; C5-C6-C7-C8 75°; C6-C7-C8-C9 -178°; C7-C8-C9-N10 73°,1.31
4,H19-N1-C2-O3 -2°; N1-C2-C4-C5 45°; C5-C6-C7-C8 75°; C6-C7-C8-C9 -174°; C7-C8-C9-N10 55°; C5 on C6 equatorial; C7 on C6 axial; C4 on C18 equatorial,2.16

NC(=O)[C@H]1C[C@@]2(CCc3ncn[nH]3)SCSC[C@@H]12:

conformer,shape,relative energy (kcal/mol)
1,H19-N1-C2-O3 3°; N1-C2-C4-C5 170°; C5-C6-C7-C8 -175°; C6-C7-C8-C9 60°; C7-C8-C9-N10 83°,0.00
2,H19-N1-C2-O3 7°; N1-C2-C4-C5 164°; C5-C6-C7-C8 82°; C6-C7-C8-C9 -55°; C7-C8-C9-N10 -80°,1.60
3,H19-N1-C2-O3 10°; N1-C2-C4-C5 -26°; C5-C6-C7-C8 67°; C6-C7-C8-C9 83°; C7-C8-C9-N10 45°,2.50
4,H19-N1-C2-O3 6°; N1-C2-C4-C5 168°; C5-C6-C7-C8 71°; C6-C7-C8-C9 -176°; C7-C8-C9-N10 52°,2.73

CS(=O)(=O)[C@H]1CC[C@H]([C@H](O)F)[C@@H]1CCCN1CCCCC1:

conformer,shape,relative energy (kcal/mol)
1,C1-S2-C5-C6 -178°; C7-C8-C9-O10 164°; C8-C9-O10-H32 177°; C8-C12-C13-C14 69°; C12-C13-C14-C15 54°; C15 on N16 axial,0.00
2,C1-S2-C5-C6 173°; C7-C8-C9-O10 -54°; C8-C9-O10-H32 172°; C8-C12-C13-C14 -61°; C12-C13-C14-C15 -64°; C15 on N16 equatorial,0.41
3,C1-S2-C5-C6 175°; C7-C8-C9-O10 176°; C8-C9-O10-H32 178°; C8-C12-C13-C14 -61°; C12-C13-C14-C15 -174°; C15 on N16 equatorial,1.20
4,C1-S2-C5-C6 60°; C7-C8-C9-O10 176°; C8-C9-O10-H32 -46°; C8-C12-C13-C14 82°; C12-C13-C14-C15 167°; C15 on N16 equatorial,1.38
5,C1-S2-C5-C6 -66°; C7-C8-C9-O10 74°; C8-C9-O10-H32 177°; C8-C12-C13-C14 172°; C12-C13-C14-C15 -59°; C15 on N16 axial,2.38